Calculated isomers (gas phase, 298.15 K)

C18H23N3O2S (±0.3 kcal/mol):

isomer: ΔH relative to the lowest isomer listed (kcal/mol)
O=C(N[C@H]1CC[C@@H]2OCC[C@H](Cc3ccsn3)[C@H]2C1)c1ccc[nH]1: 0.0
O=C(N[C@H]1CC[C@H]2OCC[C@@H](Cc3ccsn3)[C@H]2C1)c1ccc[nH]1: 0.6
O=C(N[C@H]1CC[C@H]2OCC[C@H](Cc3ccsn3)[C@H]2C1)c1ccc[nH]1: 4.1
O=C(N[C@H]1CC[C@@H]2OCC[C@H](Cc3ccsn3)[C@@H]2C1)c1ccc[nH]1: 7.7

C5H5F3N2O3 (±0.2 kcal/mol):

NC(=O)CC(=O)O/N=C/C(F)(F)F: 0.0
NC(=O)CC(=O)O/N=C\C(F)(F)F: 1.8

C8H17NO2Si (±0.2 kcal/mol):

C/N=C(\COC(C)=O)[Si](C)(C)C: 0.0
C/N=C(/COC(C)=O)[Si](C)(C)C: 0.6

C9H16N2O (±0.2 kcal/mol):

CC(=O)N[C@H]1CC[C@H]2CNC[C@H]21: 0.0
CC(=O)N[C@H]1CC[C@@H]2CNC[C@@H]21: 0.3
CC(=O)N[C@H]1CC[C@H]2CNC[C@@H]21: 10.8
CC(=O)N[C@H]1CC[C@@H]2CNC[C@H]21: 11.2

C10H16O3 (±0.2 kcal/mol):

C=C(CCO)CO/C=C/CC(C)=O: 0.0
C=C(CCO)CO/C=C\CC(C)=O: 0.4

C6H11F2N (±0.19 kcal/mol):

NC[C@H]1CC[C@@H]1C(F)F: 0.0
NC[C@H]1CC[C@H]1C(F)F: 1.5

C16H19N3S (±0.3 kcal/mol):

C(=N\c1cccc2nnccc12)/[C@H]1CCCCSCC1: 0.0
C(=N/c1cccc2nnccc12)/[C@H]1CCCCSCC1: 2.6

C8H7F3 (±0.5 kcal/mol):

Cc1ccc(C(F)(F)F)cc1: 0.0
Cc1ccccc1C(F)(F)F: 0.8
C#C[C@H]1CCC=C1C(F)(F)F: 55.3
C#CCC1=C[C@H](C(F)(F)F)C1: 74.5
CC#CCC=C=CC(F)(F)F: 80.1